Geometry and vibrations of CP(C)C[P@@](C)CS[C@@H]1NC[C@@H](C(C)(C)C)N1, C12H28N2P2S, computed (isolated molecules, Å, at the energy minimum)

45
CP(C)C[P@@](C)CS[C@@H]1NC[C@@H](C(C)(C)C)N1 C12H28N2P2S
C 1.79 1.56 -2.90
P 2.55 0.11 -3.73
C 4.31 0.44 -3.35
C 2.22 -1.17 -2.44
P 0.45 -1.68 -2.42
C 0.45 -2.90 -3.79
C 0.49 -2.83 -0.98
S 0.72 -1.97 0.59
C -1.03 -1.36 0.89
N -1.45 -0.25 0.10
C -0.81 0.92 0.69
C -0.86 0.60 2.20
C -1.92 1.39 3.00
C -1.90 0.87 4.44
C -1.54 2.87 3.01
C -3.31 1.20 2.41
N -1.12 -0.85 2.23
H 2.05 2.46 -3.45
H 2.14 1.65 -1.87
H 0.71 1.45 -2.90
H 4.92 -0.42 -3.63
H 4.46 0.63 -2.28
H 4.65 1.30 -3.92
H 2.85 -2.04 -2.64
H 2.46 -0.78 -1.45
H -0.53 -3.38 -3.85
H 0.62 -2.37 -4.73
H 1.22 -3.65 -3.65
H -0.44 -3.40 -0.94
H 1.32 -3.54 -1.08
H -1.66 -2.23 0.72
H -1.22 -0.37 -0.88
H -1.36 1.82 0.43
H 0.23 1.03 0.37
H 0.11 0.83 2.65
H -0.91 0.99 4.89
H -2.61 1.43 5.05
H -2.18 -0.18 4.48
H -0.54 3.02 3.41
H -1.57 3.30 2.00
H -2.24 3.43 3.63
H -4.04 1.73 3.02
H -3.37 1.58 1.39
H -3.57 0.14 2.39
H -0.53 -1.35 2.88

Harmonic vibrations (cm^-1): 16, 22, 28, 45, 53, 81, 98, 112, 124, 154, 173, 187, 189, 195, 210, 215, 219, 249, 250, 261, 268, 274, 286, 299, 313, 327, 351, 382, 388, 409, 462, 512, 616, 644, 655, 676, 695, 704, 716, 727, 751, 757, 771, 783, 812, 830, 854, 865, 877, 897, 899, 911, 938, 950, 952, 960, 968, 979, 1006, 1013, 1038, 1056, 1086, 1089, 1111, 1134, 1149, 1179, 1187, 1221, 1242, 1258, 1284, 1287, 1308, 1314, 1321, 1325, 1329, 1375, 1391, 1396, 1405, 1415, 1422, 1426, 1428, 1466, 1467, 1470, 1473, 1476, 1480, 1483, 1485, 1490, 1496, 1505, 1513, 1523, 1528, 2995, 3003, 3013, 3018, 3020, 3021, 3023, 3024, 3025, 3034, 3056, 3068, 3080, 3093, 3097, 3103, 3105, 3109, 3112, 3112, 3113, 3115, 3126, 3126, 3129, 3130, 3510, 3576
Zero-point energy: 246.3 kcal/mol
Entropy at 298.15 K (vibrations below 60 cm^-1 counted as 60): 658.2 J/(mol K)
Rotational constants (GHz): 0.580, 0.162, 0.143